Heats of reaction (calculated, gas phase, 298.15 K, machine-learned potential, ±3 kJ/mol)

reaction: type, ΔH (kJ/mol)
- COc1cc(S)[nH]n1 + ClCl (chlorine) → Sc1cc(OCCl)n[nH]1 + Cl (hydrogen chloride): chlorination of a saturated carbon, -122.8
- COc1cc(S)[nH]n1 + O[N+](=O)[O-] (nitric acid) → COc1n[nH]c(S)c1[N+](=O)[O-] + O (water): nitration of the aromatic ring with nitric acid, -112.5
- COc1cc(S)[nH]n1 + ClCl (chlorine) → COc1n[nH]c(S)c1Cl + Cl (hydrogen chloride): chlorination of the aromatic ring, -103.0